**Calculated bond lengths and angles (isolated molecules, atoms numbered as in the SMILES, hydrogens last)**

Cc1ccc(-c2ccc(Cl)[nH]2)cc1

| bond | length (Å) |
| --- | --- |
| C1-C2 | 1.502 |
| C2:C3 | 1.396 |
| C3:C4 | 1.386 |
| C4:C5 | 1.398 |
| C5-C6 | 1.459 |
| C6:C7 | 1.378 |
| C7:C8 | 1.421 |
| C8:C9 | 1.369 |
| C9-Cl10 | 1.706 |
| C9:N11 | 1.364 |
| C5:C12 | 1.396 |
| C12:C13 | 1.390 |
| C13:C2 | 1.393 |
| N11:C6 | 1.377 |

| angle | value (degrees) |
| --- | --- |
| C1-C2-C3 | 120.9 |
| C1-C2-C13 | 121.2 |
| C3-C2-C13 | 117.9 |
| C2-C3-C4 | 121.3 |
| C3-C4-C5 | 120.7 |
| C4-C5-C6 | 120.3 |
| C4-C5-C12 | 118.1 |
| C6-C5-C12 | 121.6 |
| C5-C6-C7 | 131.1 |
| C5-C6-N11 | 121.9 |
| C7-C6-N11 | 107.0 |
| C6-C7-C8 | 108.3 |
| C7-C8-C9 | 106.2 |
| C8-C9-Cl10 | 130.6 |

Cc1ccc(-c2ccc(N)[nH]2)cc1

| bond | length (Å) |
| --- | --- |
| C1-C2 | 1.502 |
| C2:C3 | 1.392 |
| C3:C4 | 1.391 |
| C4:C5 | 1.397 |
| C5-C6 | 1.459 |
| C6:C7 | 1.381 |
| C7:C8 | 1.420 |
| C8:C9 | 1.375 |
| C9-N10 | 1.412 |
| C9:N11 | 1.367 |
| C5:C12 | 1.400 |
| C12:C13 | 1.386 |
| C13:C2 | 1.397 |
| N11:C6 | 1.374 |

| angle | value (degrees) |
| --- | --- |
| C1-C2-C3 | 121.3 |
| C1-C2-C13 | 120.9 |
| C3-C2-C13 | 117.8 |
| C2-C3-C4 | 121.2 |
| C3-C4-C5 | 121.0 |
| C4-C5-C6 | 122.0 |
| C4-C5-C12 | 117.7 |
| C6-C5-C12 | 120.2 |
| C5-C6-C7 | 130.8 |
| C5-C6-N11 | 122.5 |
| C7-C6-N11 | 106.7 |
| C6-C7-C8 | 108.0 |
| C7-C8-C9 | 107.2 |
| C8-C9-N10 | 133.8 |

Cc1ccc(-c2ccc(O)[nH]2)cc1

| bond | length (Å) |
| --- | --- |
| C1-C2 | 1.502 |
| C2:C3 | 1.391 |
| C3:C4 | 1.391 |
| C4:C5 | 1.397 |
| C5-C6 | 1.457 |
| C6:C7 | 1.374 |
| C7:C8 | 1.427 |
| C8:C9 | 1.370 |
| C9-O10 | 1.356 |
| C9:N11 | 1.357 |
| C5:C12 | 1.400 |
| C12:C13 | 1.385 |
| C13:C2 | 1.397 |
| N11:C6 | 1.385 |

| angle | value (degrees) |
| --- | --- |
| C1-C2-C3 | 121.4 |
| C1-C2-C13 | 120.8 |
| C3-C2-C13 | 117.8 |
| C2-C3-C4 | 121.2 |
| C3-C4-C5 | 120.9 |
| C4-C5-C6 | 121.8 |
| C4-C5-C12 | 117.9 |
| C6-C5-C12 | 120.3 |
| C5-C6-C7 | 131.3 |
| C5-C6-N11 | 121.9 |
| C7-C6-N11 | 106.8 |
| C6-C7-C8 | 108.4 |
| C7-C8-C9 | 106.0 |
| C8-C9-O10 | 133.4 |

Cc1ccc(-c2ccc([S@@](C)=O)[nH]2)cc1

| bond | length (Å) |
| --- | --- |
| C1-C2 | 1.502 |
| C2:C3 | 1.396 |
| C3:C4 | 1.387 |
| C4:C5 | 1.398 |
| C5-C6 | 1.460 |
| C6:C7 | 1.385 |
| C7:C8 | 1.417 |
| C8:C9 | 1.377 |
| C9-S10 | 1.764 |
| S10-C11 | 1.799 |
| S10=O12 | 1.488 |
| C9:N13 | 1.363 |
| C5:C14 | 1.396 |
| C14:C15 | 1.390 |
| C15:C2 | 1.393 |
| N13:C6 | 1.369 |

| angle | value (degrees) |
| --- | --- |
| C1-C2-C3 | 120.9 |
| C1-C2-C15 | 121.1 |
| C3-C2-C15 | 117.9 |
| C2-C3-C4 | 121.2 |
| C3-C4-C5 | 120.7 |
| C4-C5-C6 | 120.2 |
| C4-C5-C14 | 118.2 |
| C6-C5-C14 | 121.6 |
| C5-C6-C7 | 130.7 |
| C5-C6-N13 | 122.2 |
| C7-C6-N13 | 107.1 |
| C6-C7-C8 | 108.1 |
| C7-C8-C9 | 106.4 |
| C8-C9-S10 | 134.4 |

Cc1ccc(-c2ccco2)[nH]1

| bond | length (Å) |
| --- | --- |
| C1-C2 | 1.488 |
| C2:C3 | 1.376 |
| C3:C4 | 1.420 |
| C4:C5 | 1.377 |
| C5-C6 | 1.440 |
| C6:C7 | 1.361 |
| C7:C8 | 1.431 |
| C8:C9 | 1.354 |
| C9:O10 | 1.364 |
| C5:N11 | 1.373 |
| N11:C2 | 1.369 |
| O10:C6 | 1.366 |

| angle | value (degrees) |
| --- | --- |
| C1-C2-C3 | 131.1 |
| C1-C2-N11 | 121.8 |
| C3-C2-N11 | 107.1 |
| C2-C3-C4 | 108.0 |
| C3-C4-C5 | 107.1 |
| C4-C5-C6 | 131.6 |
| C4-C5-N11 | 107.5 |
| C6-C5-N11 | 121.0 |
| C5-C6-C7 | 133.9 |
| C5-C6-O10 | 116.0 |
| C7-C6-O10 | 110.0 |
| C6-C7-C8 | 106.3 |
| C7-C8-C9 | 106.4 |
| C8-C9-O10 | 110.4 |

Cc1ccc(Br)[nH]1

| bond | length (Å) |
| --- | --- |
| C1-C2 | 1.488 |
| C2:C3 | 1.373 |
| C3:C4 | 1.426 |
| C4:C5 | 1.367 |
| C5-Br6 | 1.863 |
| C5:N7 | 1.368 |
| N7:C2 | 1.375 |

| angle | value (degrees) |
| --- | --- |
| C1-C2-C3 | 131.2 |
| C1-C2-N7 | 121.6 |
| C3-C2-N7 | 107.1 |
| C2-C3-C4 | 108.3 |
| C3-C4-C5 | 106.2 |
| C4-C5-Br6 | 130.7 |
| C4-C5-N7 | 109.0 |
| Br6-C5-N7 | 120.3 |
| C5-N7-C2 | 109.4 |